Calculated geometry (gas phase, Å, at the energy minimum)

35
C11H23N
C -1.0937 1.1771 0.0358
C -0.6673 -0.9979 1.3260
C -1.2908 1.7036 -1.3916
C 1.6997 0.5678 -1.3922
H 2.7899 0.5066 -1.3709
H 1.3907 -2.1352 -0.9575
C 1.7787 -1.5605 -0.1096
C -2.5075 1.0412 0.6170
C -0.0440 -2.3874 1.3502
H -1.7430 -1.1040 1.4468
H -0.3625 1.9239 -1.9098
H 1.5782 -0.8982 -2.8149
H -0.3064 -0.4319 2.1918
H 1.5872 0.3899 0.7214
C -0.3592 -0.2038 0.0444
H -3.0535 1.9714 0.4550
H 2.8600 -1.4838 -0.2480
H -3.0624 0.2394 0.1258
H 1.8991 -3.3135 1.1427
N 1.2690 0.0557 -2.6890
H -0.7750 -0.7834 -0.7921
H -2.4993 0.8465 1.6876
C 1.4609 -2.3145 1.1698
H -0.9403 3.1394 0.9201
H -0.3010 -2.8871 2.2857
C -0.3491 2.2236 0.8669
H -1.8562 0.9841 -1.9882
H 0.6188 2.4798 0.4388
H -0.4735 -2.9875 0.5420
H 0.2607 0.0487 -2.7585
C 1.1767 -0.1513 -0.1402
H -1.8692 2.6285 -1.3619
H 1.9061 -1.7918 2.0216
H -0.1864 1.8755 1.8878
H 1.4648 1.6292 -1.3530
SMILES: CC(C)(C)[C@@H]1CCCC[C@H]1CN

34
C11H22O
H 1.3102 1.0057 -1.1679
H 2.6908 0.0346 0.3599
H -0.0031 -1.7099 -1.5031
H -1.8851 -0.7014 -2.3623
H -0.6998 0.4354 3.0105
H -0.1383 -1.8351 2.0457
H -0.7328 2.0670 -1.8066
H -2.7038 1.3910 -0.3011
H 1.5384 -1.6709 2.5514
C 0.3171 0.7300 2.7526
H -0.2178 0.9920 -3.0980
C -0.1534 0.4444 0.3129
H -2.6697 0.8272 -2.6954
C 0.4096 0.3892 -1.1249
H 1.6494 -1.3666 -0.9809
C -2.5128 0.3538 -0.5937
H 1.5689 -1.7542 -3.2254
O 1.2402 -0.8977 -2.9504
C 0.8036 0.0436 1.4713
C 0.8231 -0.9990 -1.5913
H 0.3388 1.8151 2.6409
H 1.1607 -2.0382 0.8734
H 2.2254 1.6149 0.9906
C 0.8390 -1.4635 1.7397
H -1.9132 -0.1993 1.3977
C 2.2229 0.5440 1.2015
C -0.6117 1.0157 -2.0840
C -1.9721 0.3327 -2.0177
H -0.3523 1.5124 0.4745
H 0.9616 0.4644 3.5918
H -3.4667 -0.1732 -0.5352
H 2.8481 0.3761 2.0796
H -1.4006 -1.3219 0.1597
C -1.5145 -0.2584 0.3840
SMILES: CC(C)(C)[C@@H]1CCCC[C@@H]1CO

43
C17H26
C 1.8062 0.8365 2.9354
C 1.5778 -1.8201 3.6974
C 0.8604 0.0304 2.3053
H -0.2981 -1.2743 -2.5573
C 0.2971 -0.0260 -0.1719
H -1.0547 0.3467 1.4820
H -2.5042 2.4642 -0.8317
C 0.7546 -1.3037 2.7040
C -0.0250 0.5658 1.2108
C -2.8588 0.4516 -2.4991
H 1.9379 1.3068 -0.5535
H 2.3855 -0.1262 0.3530
C 2.2322 -0.4405 -1.7690
C 2.6312 0.3263 3.9333
H 3.3577 0.9688 4.4109
H -2.1794 -1.0762 0.5103
H 0.0709 1.6540 1.1665
C -2.1317 0.3561 -1.1502
C 1.3693 0.0290 -2.9248
H -3.7665 1.4080 -0.2030
H 1.4804 -2.8557 3.9924
H -3.9326 0.5238 -2.3211
C -2.6866 1.5189 -0.3170
H 3.1616 -1.4031 5.0902
C 1.7778 0.2243 -0.4813
H 1.6453 -0.4798 -3.8501
H 1.8997 1.8735 2.6386
H -2.6864 -0.4209 -3.1268
C -0.1078 -0.1976 -2.6320
H -3.6037 -1.0936 -0.5220
H 0.1558 -1.1121 -0.1066
H 2.1435 -1.5261 -1.6639
H -0.6838 0.1646 -3.4800
H -2.5527 1.3413 -3.0522
H 0.0178 -1.9429 2.2326
H 3.2853 -0.2238 -1.9555
C 2.5216 -1.0052 4.3156
H -0.3769 1.5604 -1.4507
H -2.1014 -1.8180 -1.0877
C -0.5845 0.4864 -1.3389
H -2.2565 1.5947 0.6759
C -2.5180 -0.9842 -0.5206
H 1.5397 1.0980 -3.0875
SMILES: CC(C)(C)[C@@H]1CCCC[C@H]1Cc1ccccc1